**Electron affinities of radicals, computed (gas phase, 298.15 K, from a machine-learned potential, ±0.4 kcal/mol)**

radical: anion, electron affinity (kcal/mol)
CC([O])[SiH3]: CC([O-])[SiH3], 42.7